# Electron affinities of radicals (computed, gas phase, 298.15 K, machine-learned potential, ±2 kJ/mol)

| radical | anion | electron affinity (kJ/mol) |
| --- | --- | --- |
| CC(c1ncno1)C1CC(Cl)(Cl)CC1C[O] | CC(c1ncno1)C1CC(Cl)(Cl)CC1C[O-] | 260.5 |
| CC1(C#N)[N]CCC1N | CC1(C#N)[N-]CCC1N | 156.6 |
| CC1(C#N)NCCC1[NH] | CC1(C#N)NCCC1[NH-] | 155.2 |
| CC1(C(=O)[C]2CCCCCS2)CNCS1 | CC1(C(=O)[C-]2CCCCCS2)CNCS1 | 196.3 |
| CC1(C([O])=O)CCOC1 | CC1(C(=O)[O-])CCOC1 | 347.5 |
| CC1(C([O])=O)CSCN1 | CC1(C(=O)[O-])CSCN1 | 378.4 |
| CC1(C(=O)O)CSC[N]1 | CC1(C(=O)O)CSC[N-]1 | 239.2 |